**Conformers of COc1ccc([C@H]2CC[C@H](C3CCC3)C2=O)cc1, computed (isolated molecules, atoms numbered as in the SMILES, hydrogens last, machine-learned potential, ±0.4 kJ/mol)**

conformer,shape,ΔE (kJ/mol)
1,C1-O2-C3-C4 -179°; C5-C6-C7-C8 -59°; C9-C10-C11-C12 67°,0.0
2,C1-O2-C3-C4 179°; C5-C6-C7-C8 -73°; C9-C10-C11-C12 66°,0.2
3,C1-O2-C3-C4 0°; C5-C6-C7-C8 -92°; C9-C10-C11-C12 65°,1.0
4,C1-O2-C3-C4 -1°; C5-C6-C7-C8 -91°; C9-C10-C11-C12 -57°,1.7
5,C1-O2-C3-C4 -179°; C5-C6-C7-C8 -2°; C9-C10-C11-C12 -179°,1.9